Conformers (calculated, isolated molecules, atoms numbered as in the SMILES, hydrogens last, from a machine-learned potential, ±0.1 kcal/mol)

O=CN1C=CC=CC1

conformer	shape	ΔE (kcal/mol)
1	O1-C2-N3-C4 -179°	0.00
2	O1-C2-N3-C4 0°	2.63

CC(=O)COC(=S)CC(F)F

conformer	shape	ΔE (kcal/mol)
1	C1-C2-C4-O5 166°; C2-C4-O5-C6 -73°; C4-O5-C6-S7 -3°; O5-C6-C8-C9 116°; C6-C8-C9-F10 179°	0.00
2	C1-C2-C4-O5 16°; C2-C4-O5-C6 79°; C4-O5-C6-S7 -2°; O5-C6-C8-C9 117°; C6-C8-C9-F10 -62°	0.10
3	C1-C2-C4-O5 170°; C2-C4-O5-C6 -71°; C4-O5-C6-S7 -8°; O5-C6-C8-C9 -74°; C6-C8-C9-F10 77°	0.88
4	C1-C2-C4-O5 22°; C2-C4-O5-C6 -168°; C4-O5-C6-S7 -1°; O5-C6-C8-C9 -102°; C6-C8-C9-F10 180°	1.01
5	C1-C2-C4-O5 179°; C2-C4-O5-C6 178°; C4-O5-C6-S7 2°; O5-C6-C8-C9 51°; C6-C8-C9-F10 62°	1.91

CC(=O)Oc1cccc(C(=O)NCC(C)(C)C)c1

conformer	shape	ΔE (kcal/mol)
1	C1-C2-O4-C5 -178°; C2-O4-C5-C6 134°; C8-C9-C10-O11 28°; C9-C10-N12-C13 179°; C10-N12-C13-C14 104°	0.00
2	C1-C2-O4-C5 -179°; C2-O4-C5-C6 -60°; C8-C9-C10-O11 159°; C9-C10-N12-C13 -178°; C10-N12-C13-C14 100°	0.73
3	C1-C2-O4-C5 180°; C2-O4-C5-C6 93°; C8-C9-C10-O11 156°; C9-C10-N12-C13 -179°; C10-N12-C13-C14 -102°	0.77
4	C1-C2-O4-C5 179°; C2-O4-C5-C6 87°; C8-C9-C10-O11 150°; C9-C10-N12-C13 -178°; C10-N12-C13-C14 97°	0.81
5	C1-C2-O4-C5 -180°; C2-O4-C5-C6 121°; C8-C9-C10-O11 -20°; C9-C10-N12-C13 -180°; C10-N12-C13-C14 101°	1.02